Reaction thermochemistry, computed (isolated molecules, 298.15 K, ±0.3 to 1 kcal/mol)

reaction	type	ΔH (kcal/mol)
NCc1c(O)ccc2noc(CCO)c12 + chlorine, ClCl → NCc1c(O)ccc2noc(C(Cl)CO)c12 + hydrogen chloride, Cl	chlorination of a saturated carbon	-28.3
NCc1c(O)ccc2noc(CCO)c12 + methane, C → methylamine, CN + Cc1c(O)ccc2noc(CCO)c12	exchange of groups with methane	8.7
NCc1c(O)ccc2noc(CCO)c12 + nitric acid, O[N+](=O)[O-] → NCc1c(O)c([N+](=O)[O-])cc2noc(CCO)c12 + water, O	nitration of the aromatic ring with nitric acid	-24.7
NCc1c(O)ccc2noc(CCO)c12 + chlorine, ClCl → NCc1c(O)cc(Cl)c2noc(CCO)c12 + hydrogen chloride, Cl	chlorination of the aromatic ring	-28.1
N=CS + hydrogen, [H][H] → NCS	hydrogenation of the C=N bond	-21.7
C1CC2COC2CO1 + chlorine, ClCl → ClC12CCOCC1OC2 + hydrogen chloride, Cl	chlorination of a saturated carbon	-32.6
C1CC2COC2CO1 + chlorine, ClCl → ClC1OC2COCCC12 + hydrogen chloride, Cl	chlorination of a saturated carbon	-34.5
C=CC1CNC(C)C1 + water, O → CC1CC(CCO)CN1	addition of water to the C=C bond	-11.2
C=CC1CNC(C)C1 + hydrogen, [H][H] → CCC1CNC(C)C1	hydrogenation of the C=C bond	-30.0
C=CC1CNC(C)C1 + hydrogen bromide, Br → CC1CC(C(C)Br)CN1	addition of hydrogen bromide to the C=C bond	-20.1
C=CC1CNC(C)C1 + hydrogen chloride, Cl → CC1CC(C(C)Cl)CN1	addition of hydrogen chloride to the C=C bond	-18.3
NC(=O)c1ccc(S)nn1 + chlorine, ClCl → NC(=O)c1nnc(S)cc1Cl + hydrogen chloride, Cl	chlorination of the aromatic ring	-22.5
NC(=O)c1ccc(S)nn1 + methane, C → Cc1ccc(S)nn1 + formamide, NC=O	exchange of groups with methane	10.6
NC(=O)c1ccc(S)nn1 + nitric acid, O[N+](=O)[O-] → NC(=O)c1cc([N+](=O)[O-])c(S)nn1 + water, O	nitration of the aromatic ring with nitric acid	-23.1
NC(=O)c1ccc(S)nn1 + chlorine, ClCl → NC(=O)c1cc(Cl)c(S)nn1 + hydrogen chloride, Cl	chlorination of the aromatic ring	-27.9
CSC(=O)COc1ccccc1 + chlorine, ClCl → CSC(=O)COc1cccc(Cl)c1 + hydrogen chloride, Cl	chlorination of the aromatic ring	-29.3
CSC(=O)COc1ccccc1 + hydrogen peroxide, OO → CS(=O)C(=O)COc1ccccc1 + water, O	oxidation of the sulfur atom with hydrogen peroxide	-38.9
CSC(=O)COc1ccccc1 + nitric acid, O[N+](=O)[O-] → CSC(=O)COc1ccc([N+](=O)[O-])cc1 + water, O	nitration of the aromatic ring with nitric acid	-31.1
CSC(=O)COc1ccccc1 + chlorine, ClCl → CSC(=O)C(Cl)Oc1ccccc1 + hydrogen chloride, Cl	chlorination of a saturated carbon	-27.9